Chair cut from silver chloride, Ag17Cl17, calculated

Root-mean-square spreads of the atoms along three axes (Å): as cut 4.7 × 2.7 × 2.2, relaxed 3.5 × 2.2 × 1.9

Energy released: 17.1 eV, ±2%

As cut (Å):
Ag (-2.73, -2.67, -5.36); Ag (-2.70, -2.69, 0.00); Cl (-2.72, -2.69, 2.72); Ag (-2.71, -2.72, 5.39); Cl (-2.69, -0.00, -0.02); Ag (-2.73, -0.00, 2.71); Cl (-2.68, 0.02, 5.40); Ag (-2.71, -0.01, 8.10); Cl (-2.69, 2.70, -8.12); Ag (-2.68, 2.75, -5.40); Cl (-2.67, 2.68, -2.72); Ag (-2.72, 2.67, 0.05); Cl (-2.69, 2.70, 2.70); Ag (-2.75, 2.69, 5.38); Cl (-2.71, 2.70, 8.06); Ag (-2.73, 5.40, -8.11); Cl (-2.69, 5.38, -5.37); Ag (-2.68, 5.41, -2.71); Cl (-2.71, 5.39, 0.00); Cl (0.00, -2.71, 0.05); Ag (-0.02, -0.01, -0.01); Cl (-0.02, 2.70, 0.02); Ag (2.71, -2.64, -5.39); Cl (2.72, -2.70, -2.69); Ag (2.72, -2.67, 0.00); Cl (2.73, -0.00, -0.02); Cl (2.69, 2.67, -8.12); Ag (2.72, 2.71, -5.41); Cl (2.68, 2.69, -2.68); Ag (2.66, 2.70, 0.03); Ag (2.68, 5.40, -8.11); Cl (2.68, 5.41, -5.40); Ag (2.71, 5.40, -2.70); Cl (2.68, 5.43, 0.02)

Relaxed (Å):
Ag -2.01 1.41 -1.94
Ag -3.11 -1.23 -1.34
Cl -1.83 -1.63 1.76
Ag -1.78 -0.95 4.01
Cl -5.14 -0.49 -0.29
Ag -3.35 0.31 1.68
Cl -1.71 -0.33 6.27
Ag -1.07 1.68 5.22
Cl -1.14 4.06 -5.79
Ag -2.26 2.22 -4.78
Cl -3.36 0.39 -3.72
Ag -4.64 1.88 -0.70
Cl -4.58 2.41 2.10
Ag -2.42 3.02 2.89
Cl -0.47 3.63 4.09
Ag -0.02 4.67 -3.66
Cl 0.60 4.97 -1.26
Ag -1.72 4.32 -1.31
Cl -3.98 3.89 -1.89
Cl -0.87 -2.10 -1.72
Ag -0.01 -0.48 0.06
Cl -1.23 1.96 0.35
Ag 0.82 -0.84 -3.06
Cl 3.30 -1.26 -3.21
Ag 2.92 -0.27 -1.09
Cl 2.10 0.66 0.94
Cl 2.35 1.14 -6.50
Ag 3.16 1.26 -4.21
Cl 0.37 1.70 -3.12
Ag 1.44 2.52 -0.76
Ag 1.50 3.32 -5.97
Cl 2.11 5.62 -5.10
Ag 3.05 4.13 -3.52
Cl 3.93 2.46 -2.10

---

Elephant cut from gallium nitride, Ga28N28, heated, 1.5 ps at each temperature

{"temperature (K)": "300", "bonds left from before heating": "100%", "pieces": "1", "outcome": "bends but holds"}
{"temperature (K)": "700", "bonds left from before heating": "95%", "pieces": "1", "outcome": "bends but holds"}
{"temperature (K)": "1100", "bonds left from before heating": "94%", "pieces": "1", "outcome": "bends but holds"}
{"temperature (K)": "1600", "bonds left from before heating": "86%", "pieces": "2", "outcome": "loses a piece"}
{"temperature (K)": "2200", "bonds left from before heating": "78%", "pieces": "2", "outcome": "loses a piece"}

Pieces at the end of 1600 K: Ga28N26 and N2 (nitrogen)

---

Gate cut from zinc sulfide, Zn10S10, heated, 1.5 ps at each temperature

| temperature (K) | bonds left from before heating | pieces | outcome |
| --- | --- | --- | --- |
| 300 | 100% | 1 | bends but holds |
| 700 | 95% | 1 | bends but holds |
| 1100 | 95% | 1 | folds up |
| 1600 | 81% | 1 | rearranges |
| 2200 | 76% | 1 | rearranges |

---

Horse cut from calcium oxide, Ca30O30, heated, 1.5 ps at each temperature

| temperature (K) | bonds left from before heating | pieces | outcome |
| --- | --- | --- | --- |
| 300 | 100% | 1 | holds its shape |
| 700 | 100% | 1 | holds its shape |
| 1100 | 99% | 1 | holds its shape |
| 1600 | 96% | 1 | holds its shape |
| 2200 | 84% | 1 | rearranges |

Relaxed (Å):
Ca (-6.66, -1.78, -4.70); O (-6.40, -2.22, -2.56); Ca (-6.24, -2.54, -0.38); O (-6.93, 0.37, -4.34); Ca (-6.65, -0.01, -2.11); O (-6.57, -0.43, 0.12); Ca (-7.29, 2.51, -3.87); O (-7.13, 2.18, -1.71); Ca (-6.92, 1.72, 0.45); Ca (-3.55, -2.18, -6.63); O (-4.50, -1.44, -4.94); Ca (-4.01, -2.00, -2.73); O (-4.14, -2.33, -0.40); Ca (-4.68, 0.83, -4.58); O (-4.19, 0.43, -2.32); Ca (-4.15, 0.02, 0.17); O (-5.22, 2.87, -3.98); Ca (-4.85, 2.67, -1.80); O (-4.88, 2.12, 0.32); O (-1.80, -1.94, -2.45); Ca (-1.91, -2.40, -0.24); Ca (-1.79, 0.26, -2.08); O (-1.91, -0.18, 0.10); Ca (0.45, -2.01, -2.42); O (0.34, -2.36, -0.19); O (0.41, 0.23, -1.96); Ca (0.33, -0.14, 0.29); O (2.75, -1.97, -2.33); Ca (2.56, -2.46, 0.04); Ca (2.64, 0.26, -1.90); O (2.60, -0.19, 0.32); Ca (4.43, -3.45, -2.33); O (4.27, -3.81, -0.21); O (4.73, 1.10, -1.77); Ca (4.74, 0.48, 0.51); O (6.30, -3.85, -3.61); Ca (7.30, -2.64, -5.22); O (6.27, -2.18, -1.93); Ca (6.19, -3.02, 0.42); O (6.21, -1.01, 1.22); O (6.89, -0.58, -5.04); Ca (5.83, -0.33, -3.12); O (6.63, 1.73, 0.61); Ca (7.48, 0.58, 2.36); Ca (8.77, -0.15, -4.06); O (7.75, 0.68, -2.32); Ca (6.56, 2.29, -1.40); O (9.03, -2.29, -3.98); Ca (8.17, -3.36, -2.27); O (8.44, -2.94, -0.13); Ca (9.89, -2.35, 1.43); O (10.99, -2.08, 3.25); Ca (7.89, -0.52, -0.35); O (9.35, -0.24, 1.33); Ca (10.54, 0.17, 3.25); O (8.62, 0.80, 4.21); Ca (11.40, -2.05, 5.32); O (9.75, -1.72, 6.81); O (11.30, 0.05, 5.39); Ca (9.35, 0.40, 6.14)

---

Pyramid cut from silver, Ag64, heated, 1.5 ps at each temperature

| temperature (K) | bonds left from before heating | pieces | outcome |
| --- | --- | --- | --- |
| 300 | 99% | 1 | holds its shape |
| 700 | 97% | 1 | bends but holds |
| 1100 | 88% | 1 | bends but holds |
| 1600 | 60% | 1 | loses its order |
| 2200 | 50% | 1 | loses its order |

---

Rocket cut from zinc sulfide, Zn12S12, heated, 1.5 ps at each temperature

temperature (K)	bonds left from before heating	pieces	outcome
300	100%	1	bends but holds
700	93%	1	bends but holds
1100	90%	1	bends but holds
1600	80%	1	rearranges
2200	57%	1	loses its order

Relaxed (Å):
Zn 1.48 -5.22 -1.47
Zn -4.57 3.67 -1.94
S -0.22 -5.20 -0.07
S -1.53 -2.02 1.81
S -0.18 -0.07 5.11
S -2.21 0.30 -1.37
S -2.56 4.49 -1.58
Zn -0.15 -3.05 0.20
Zn 0.04 -1.50 3.32
Zn 0.15 -1.28 6.87
Zn -1.47 -0.07 0.73
Zn 2.12 0.26 4.52
Zn 1.84 -0.51 9.18
Zn -1.66 2.54 -1.31
S 1.38 -1.64 -0.95
S 2.31 -1.43 2.95
S 0.65 -2.23 8.70
S 0.39 1.41 1.10
S 3.60 1.69 5.25
S 2.94 1.29 9.45
Zn 0.06 0.06 -1.59
Zn 1.71 -0.55 1.00
Zn 3.23 1.51 7.33
S 0.69 2.21 -0.84